Calculated conformers of CC(C)(C)[C@@]12CCCC[C@H]1CCC[C@@H]2[Si](C)(C)C (gas phase, atoms numbered as in the SMILES, hydrogens last, machine-learned potential, ±0.1 kcal/mol)

conformer: shape, relative energy (kcal/mol)
1: C1-C2-C5-C6 45°; C13-C14-Si15-C16 -60°, 0.00
2: C1-C2-C5-C6 -66°; C13-C14-Si15-C16 44°, 2.36
3: C1-C2-C5-C6 77°; C13-C14-Si15-C16 138°, 2.80